**Bond strengths (calculated, isolated molecules, 298.15 K, some bonds left out, ±2 kJ/mol)**

**C=CC=CC=CB(O)O**

{"bond": "B-O", "radicals_formed": "C=CC=CC=C[B]O + hydroxyl radical, [OH]", "bond_dissociation_enthalpy_kj_per_mol": 617.5}
{"bond": "C-C", "radicals_formed": "vinyl radical, [CH]=C + [CH]=CC=CB(O)O", "bond_dissociation_enthalpy_kj_per_mol": 493.2}
{"bond": "C-B", "radicals_formed": "[CH]=CC=CC=C + O[B]O", "bond_dissociation_enthalpy_kj_per_mol": 491.2}
{"bond": "C-C", "radicals_formed": "[CH]=CC=C + [CH]=CB(O)O", "bond_dissociation_enthalpy_kj_per_mol": 486.9}
{"bond": "O-H", "radicals_formed": "C=CC=CC=CB([O])O + hydrogen atom, [H]", "bond_dissociation_enthalpy_kj_per_mol": 483.5}
{"bond": "C-H", "radicals_formed": "[CH]=CC=CC=CB(O)O + hydrogen atom, [H]", "bond_dissociation_enthalpy_kj_per_mol": 468.3}
{"bond": "C-H", "radicals_formed": "C=CC=CC=[C]B(O)O + hydrogen atom, [H]", "bond_dissociation_enthalpy_kj_per_mol": 443.1}
{"bond": "C-H", "radicals_formed": "C=C[C]=CC=CB(O)O + hydrogen atom, [H]", "bond_dissociation_enthalpy_kj_per_mol": 434.2}
{"bond": "C-H", "radicals_formed": "C=CC=[C]C=CB(O)O + hydrogen atom, [H]", "bond_dissociation_enthalpy_kj_per_mol": 425.6}
{"bond": "C-H", "radicals_formed": "C=[C]C=CC=CB(O)O + hydrogen atom, [H]", "bond_dissociation_enthalpy_kj_per_mol": 403.7}
{"bond": "C-H", "radicals_formed": "C=CC=C[C]=CB(O)O + hydrogen atom, [H]", "bond_dissociation_enthalpy_kj_per_mol": 392.6}

**NC(=O)c1cccc(O)n1**

{"bond": "C-H", "radicals_formed": "NC(=O)c1[c]ccc(O)n1 + hydrogen atom, [H]", "bond_dissociation_enthalpy_kj_per_mol": 489.2}
{"bond": "N-H", "radicals_formed": "[NH]C(=O)c1cccc(O)n1 + hydrogen atom, [H]", "bond_dissociation_enthalpy_kj_per_mol": 486.1}
{"bond": "C-H", "radicals_formed": "NC(=O)c1cc[c]c(O)n1 + hydrogen atom, [H]", "bond_dissociation_enthalpy_kj_per_mol": 482.8}
{"bond": "C-O", "radicals_formed": "NC(=O)c1ccc[c]n1 + hydroxyl radical, [OH]", "bond_dissociation_enthalpy_kj_per_mol": 480.1}
{"bond": "C-H", "radicals_formed": "NC(=O)c1c[c]cc(O)n1 + hydrogen atom, [H]", "bond_dissociation_enthalpy_kj_per_mol": 471.8}
{"bond": "C-N", "radicals_formed": "amino radical, [NH2] + O=[C]c1cccc(O)n1", "bond_dissociation_enthalpy_kj_per_mol": 435.2}
{"bond": "C-C", "radicals_formed": "N[C]=O + Oc1ccc[c]n1", "bond_dissociation_enthalpy_kj_per_mol": 418.8}
{"bond": "O-H", "radicals_formed": "NC(=O)c1cccc([O])n1 + hydrogen atom, [H]", "bond_dissociation_enthalpy_kj_per_mol": 401.4}

**CC(=O)CC=C(O)Cc1ccc(N)cc1**

{"bond": "C-H", "radicals_formed": "CC(=O)CC=C(O)Cc1c[c]c(N)cc1 + hydrogen atom, [H]", "bond_dissociation_enthalpy_kj_per_mol": 473.1}
{"bond": "C-H", "radicals_formed": "CC(=O)CC=C(O)Cc1[c]cc(N)cc1 + hydrogen atom, [H]", "bond_dissociation_enthalpy_kj_per_mol": 471.1}
{"bond": "C-O", "radicals_formed": "CC(=O)CC=[C]Cc1ccc(N)cc1 + hydroxyl radical, [OH]", "bond_dissociation_enthalpy_kj_per_mol": 470.6}
{"bond": "C-H", "radicals_formed": "CC(=O)C[C]=C(O)Cc1ccc(N)cc1 + hydrogen atom, [H]", "bond_dissociation_enthalpy_kj_per_mol": 469.6}
{"bond": "C-N", "radicals_formed": "CC(=O)CC=C(O)Cc1cc[c]cc1 + amino radical, [NH2]", "bond_dissociation_enthalpy_kj_per_mol": 435.3}
{"bond": "C-C", "radicals_formed": "[CH2]C(C)=O + [CH]=C(O)Cc1ccc(N)cc1", "bond_dissociation_enthalpy_kj_per_mol": 419.7}
{"bond": "C-H", "radicals_formed": "[CH2]C(=O)CC=C(O)Cc1ccc(N)cc1 + hydrogen atom, [H]", "bond_dissociation_enthalpy_kj_per_mol": 402.6}
{"bond": "C-C", "radicals_formed": "[CH2]C(O)=CCC(C)=O + Nc1cc[c]cc1", "bond_dissociation_enthalpy_kj_per_mol": 392.7}
{"bond": "N-H", "radicals_formed": "CC(=O)CC=C(O)Cc1ccc([NH])cc1 + hydrogen atom, [H]", "bond_dissociation_enthalpy_kj_per_mol": 377.8}
{"bond": "C-C", "radicals_formed": "CC(=O)CC=[C]O + [CH2]c1ccc(N)cc1", "bond_dissociation_enthalpy_kj_per_mol": 377.6}
{"bond": "C-C", "radicals_formed": "methyl radical, [CH3] + Nc1ccc(CC(O)=CC[C]=O)cc1", "bond_dissociation_enthalpy_kj_per_mol": 363.3}
{"bond": "O-H", "radicals_formed": "CC(=O)CC=C([O])Cc1ccc(N)cc1 + hydrogen atom, [H]", "bond_dissociation_enthalpy_kj_per_mol": 354.7}
{"bond": "C-H", "radicals_formed": "CC(=O)CC=C(O)[CH]c1ccc(N)cc1 + hydrogen atom, [H]", "bond_dissociation_enthalpy_kj_per_mol": 348.5}
{"bond": "C-H", "radicals_formed": "CC(=O)[CH]C=C(O)Cc1ccc(N)cc1 + hydrogen atom, [H]", "bond_dissociation_enthalpy_kj_per_mol": 305.3}
{"bond": "C-C", "radicals_formed": "acetyl radical, C[C]=O + [CH2]C=C(O)Cc1ccc(N)cc1", "bond_dissociation_enthalpy_kj_per_mol": 297.7}

**CC(=O)NC1CC(=O)N(C(C)=O)C1**

{"bond": "N-H", "radicals_formed": "CC(=O)[N]C1CC(=O)N(C(C)=O)C1 + hydrogen atom, [H]", "bond_dissociation_enthalpy_kj_per_mol": 449.7}
{"bond": "C-N", "radicals_formed": "CC(=O)NC1C[N]C(=O)C1 + acetyl radical, C[C]=O", "bond_dissociation_enthalpy_kj_per_mol": 417.2}
{"bond": "C-H", "radicals_formed": "[CH2]C(=O)NC1CC(=O)N(C(C)=O)C1 + hydrogen atom, [H]", "bond_dissociation_enthalpy_kj_per_mol": 415.5}
{"bond": "C-H", "radicals_formed": "[CH2]C(=O)N1CC(NC(C)=O)CC1=O + hydrogen atom, [H]", "bond_dissociation_enthalpy_kj_per_mol": 412.4}
{"bond": "C-N", "radicals_formed": "acetyl radical, C[C]=O + CC(=O)N1CC([NH])CC1=O", "bond_dissociation_enthalpy_kj_per_mol": 404.9}
{"bond": "C-H", "radicals_formed": "CC(=O)NC1[CH]C(=O)N(C(C)=O)C1 + hydrogen atom, [H]", "bond_dissociation_enthalpy_kj_per_mol": 401.9}
{"bond": "C-H", "radicals_formed": "CC(=O)NC1[CH]N(C(C)=O)C(=O)C1 + hydrogen atom, [H]", "bond_dissociation_enthalpy_kj_per_mol": 398.4}
{"bond": "C-N", "radicals_formed": "CC([NH])=O + CC(=O)N1C[CH]CC1=O", "bond_dissociation_enthalpy_kj_per_mol": 393.2}
{"bond": "C-H", "radicals_formed": "CC(=O)N[C]1CC(=O)N(C(C)=O)C1 + hydrogen atom, [H]", "bond_dissociation_enthalpy_kj_per_mol": 392.1}
{"bond": "C-C", "radicals_formed": "CC(=O)NC1CC(=O)N([C]=O)C1 + methyl radical, [CH3]", "bond_dissociation_enthalpy_kj_per_mol": 380.9}
{"bond": "C-C", "radicals_formed": "methyl radical, [CH3] + CC(=O)N1CC(N[C]=O)CC1=O", "bond_dissociation_enthalpy_kj_per_mol": 373.3}

**CC(C)c1coc(C2CC2)n1**

{"bond": "C-C", "radicals_formed": "CC(C)c1co[c]n1 + [CH]1CC1", "bond_dissociation_enthalpy_kj_per_mol": 511.4}
{"bond": "C-H", "radicals_formed": "CC(C)c1[c]oc(C2CC2)n1 + hydrogen atom, [H]", "bond_dissociation_enthalpy_kj_per_mol": 507.8}
{"bond": "C-C", "radicals_formed": "isopropyl radical, C[CH]C + [c]1coc(C2CC2)n1", "bond_dissociation_enthalpy_kj_per_mol": 457.1}
{"bond": "C-H", "radicals_formed": "CC(C)c1coc(C2[CH]C2)n1 + hydrogen atom, [H]", "bond_dissociation_enthalpy_kj_per_mol": 456.0}
{"bond": "C-H", "radicals_formed": "[CH2]C(C)c1coc(C2CC2)n1 + hydrogen atom, [H]", "bond_dissociation_enthalpy_kj_per_mol": 430.0}
{"bond": "C-H", "radicals_formed": "CC(C)c1coc([C]2CC2)n1 + hydrogen atom, [H]", "bond_dissociation_enthalpy_kj_per_mol": 419.8}
{"bond": "C-H", "radicals_formed": "C[C](C)c1coc(C2CC2)n1 + hydrogen atom, [H]", "bond_dissociation_enthalpy_kj_per_mol": 361.4}
{"bond": "C-C", "radicals_formed": "methyl radical, [CH3] + C[CH]c1coc(C2CC2)n1", "bond_dissociation_enthalpy_kj_per_mol": 325.0}

**COC(=O)C(CO)N(C)c1nnsn1**

{"bond": "C-N", "radicals_formed": "C[N]C(CO)C(=O)OC + [c]1nnsn1", "bond_dissociation_enthalpy_kj_per_mol": 446.3}
{"bond": "O-H", "radicals_formed": "COC(=O)C(C[O])N(C)c1nnsn1 + hydrogen atom, [H]", "bond_dissociation_enthalpy_kj_per_mol": 443.6}
{"bond": "C-O", "radicals_formed": "methoxy radical, C[O] + CN(c1nnsn1)C([C]=O)CO", "bond_dissociation_enthalpy_kj_per_mol": 421.8}
{"bond": "C-H", "radicals_formed": "[CH2]OC(=O)C(CO)N(C)c1nnsn1 + hydrogen atom, [H]", "bond_dissociation_enthalpy_kj_per_mol": 419.3}
{"bond": "C-O", "radicals_formed": "[CH2]C(C(=O)OC)N(C)c1nnsn1 + hydroxyl radical, [OH]", "bond_dissociation_enthalpy_kj_per_mol": 396.9}
{"bond": "C-H", "radicals_formed": "COC(=O)C([CH]O)N(C)c1nnsn1 + hydrogen atom, [H]", "bond_dissociation_enthalpy_kj_per_mol": 394.2}
{"bond": "C-H", "radicals_formed": "[CH2]N(c1nnsn1)C(CO)C(=O)OC + hydrogen atom, [H]", "bond_dissociation_enthalpy_kj_per_mol": 389.2}
{"bond": "C-H", "radicals_formed": "COC(=O)[C](CO)N(C)c1nnsn1 + hydrogen atom, [H]", "bond_dissociation_enthalpy_kj_per_mol": 371.5}
{"bond": "C-C", "radicals_formed": "CO[C]=O + CN([CH]CO)c1nnsn1", "bond_dissociation_enthalpy_kj_per_mol": 355.2}
{"bond": "C-N", "radicals_formed": "COC(=O)C(CO)[N]c1nnsn1 + methyl radical, [CH3]", "bond_dissociation_enthalpy_kj_per_mol": 328.0}
{"bond": "C-C", "radicals_formed": "COC(=O)[CH]N(C)c1nnsn1 + [CH2]O", "bond_dissociation_enthalpy_kj_per_mol": 320.2}
{"bond": "C-N", "radicals_formed": "COC(=O)[CH]CO + C[N]c1nnsn1", "bond_dissociation_enthalpy_kj_per_mol": 303.5}